Deprotonation enthalpies of C#CCC=CC(O)C=C (calculated, gas phase, 298.15 K, machine-learned potential, ±2 kJ/mol)

ion formed	atom	deprotonation enthalpy (kJ/mol)
C#CCC=CC([O-])C=C	O	1538.2
[C-]#CCC=CC(O)C=C	C	1572.6